## Electron affinities of radicals (computed, isolated molecules, 298.15 K, from a machine-learned potential, ±2 kJ/mol)

radical: anion, electron affinity (kJ/mol)
[NH]Cc1cnc(S)nc1: [NH-]Cc1cnc(S)nc1, 143
NCc1cnc([S])nc1: NCc1cnc([S-])nc1, 271
[NH]C(=O)O: [NH-]C(=O)O, 283
CC(C)c1cccc(S(=O)(=O)[N]CC2CC2)c1: CC(C)c1cccc(S(=O)(=O)[N-]CC2CC2)c1, 299
NC([O])=O: NC(=O)[O-], 319